## Computed reaction thermochemistry (isolated molecules, 298.15 K, machine-learned potential, ±3 kJ/mol)

reaction,type,heat of reaction (kJ/mol),ΔG (kJ/mol)
CC(=O)NC1CCCC1F + ClCl (chlorine) = CC(=O)NC1CC(Cl)CC1F + Cl (hydrogen chloride),chlorination of a saturated carbon,-126,-122
CC(=O)NC1CCCC1F + O (water) = CC(=O)O (acetic acid) + NC1CCCC1F,hydrolysis of the C(=O)-N bond,25,21
COCCC(=NO)C(C)C + [H][H] (hydrogen) = COCCC(NO)C(C)C,hydrogenation of the C=N bond,-46,-7
COCCC(=NO)C(C)C + C (methane) = CC(C)C=NO + CCCOC,exchange of groups with methane,27,16
CN(C)C1=CCCC1 + O (water) = CN(C)C1(O)CCCC1,addition of water to the C=C bond,-38,10
CN(C)C1=CCCC1 + Br (hydrogen bromide) = CN(C)C1CCCC1Br,addition of hydrogen bromide to the C=C bond,-46,2
CSc1cccc2ccc(Cl)cc12 + OO (hydrogen peroxide) = CS(=O)c1cccc2ccc(Cl)cc12 + O (water),oxidation of the sulfur atom with hydrogen peroxide,-212,-205
CSc1cccc2ccc(Cl)cc12 + O[N+](=O)[O-] (nitric acid) = CSc1c([N+](=O)[O-])ccc2ccc(Cl)cc12 + O (water),nitration of the aromatic ring with nitric acid,-106,-99
FC(F)(F)c1ccc(-c2ncccn2)cc1 + ClCl (chlorine) = FC(F)(F)c1ccc(-c2ncc(Cl)cn2)cc1 + Cl (hydrogen chloride),chlorination of the aromatic ring,-114,-112
FC(F)(F)c1ccc(-c2ncccn2)cc1 + O[N+](=O)[O-] (nitric acid) = O=[N+]([O-])c1cc(C(F)(F)F)ccc1-c1ncccn1 + O (water),nitration of the aromatic ring with nitric acid,-95,-88
C#CCC=NCC#N + [H][H] (hydrogen) = C=CCC=NCC#N,hydrogenation of the C#C bond to C=C,-172,-136
C#CCC=NCC#N + C (methane) = C#CCC=NCC + C#N (hydrogen cyanide),exchange of groups with methane,21,19
CC(=O)ON1CCC(N(C)C)CC1 + ClCl (chlorine) = CC(=O)ON1CCC(N(C)C)C(Cl)C1 + Cl (hydrogen chloride),chlorination of a saturated carbon,-126,-123
CC(=O)ON1CCC(N(C)C)CC1 + C (methane) = CC (ethane) + CN(C)C1CCN(OC=O)CC1,exchange of groups with methane,36,35
CC(=O)NC1CC(N(C)C)CO1 + ClCl (chlorine) = CC(=O)NC1CC(N(C)C)C(Cl)O1 + Cl (hydrogen chloride),chlorination of a saturated carbon,-144,-140
CC(=O)NC1CC(N(C)C)CO1 + ClCl (chlorine) = CC(=O)NC1OCC(N(C)C)C1Cl + Cl (hydrogen chloride),chlorination of a saturated carbon,-118,-114
CC(C)CC(=O)Nc1cccc(N(C)C)c1 + ClCl (chlorine) = CC(C)CC(=O)Nc1cccc(N(C)CCl)c1 + Cl (hydrogen chloride),chlorination of a saturated carbon,-139,-135
CC(C)CC(=O)Nc1cccc(N(C)C)c1 + ClCl (chlorine) = CC(C)CC(=O)Nc1cccc(N(C)C)c1Cl + Cl (hydrogen chloride),chlorination of the aromatic ring,-115,-109
COC(=O)c1nc(S(C)(=O)=O)co1 + C (methane) = COC=O (methyl formate) + Cc1nc(S(C)(=O)=O)co1,exchange of groups with methane,-4,-15
COC(=O)c1nc(S(C)(=O)=O)co1 + O (water) = CO (methanol) + CS(=O)(=O)c1coc(C(=O)O)n1,hydrolysis of the C(=O)-O bond,24,19
O=C1CC(CO)CCN1C1CC1 + ClCl (chlorine) = O=C1CC(CO)C(Cl)CN1C1CC1 + Cl (hydrogen chloride),chlorination of a saturated carbon,-130,-126
O=C1CC(CO)CCN1C1CC1 + [H][H] (hydrogen) = CC(C)N1CCC(CO)CC1=O,opening of the three-membered ring with hydrogen,-163,-126
NC(=O)C1=CC1c1ccc(N)cc1 + C (methane) = CC1=CC1c1ccc(N)cc1 + NC=O (formamide),exchange of groups with methane,25,14
NC(=O)C1=CC1c1ccc(N)cc1 + O (water) = NC(=O)C1C(O)C1c1ccc(N)cc1,addition of water to the C=C bond,-151,-100